Calculated positions (nm), relaxed molecules. Atoms in the order of the SMILES, hydrogens last

CC(C)C(=O)CC(N)=O:

atom  x (nm)   y (nm)   z (nm)
C1    -0.0084  0.2305   -0.1082
C2    -0.0641  0.0967   -0.0630
C3    -0.0492  -0.0108  -0.1714
C4    0.0040   0.0466   0.0621
O5    0.1065   0.0954   0.1053
C6    -0.0584  -0.0737  0.1309
C7    0.0300   -0.1976  0.1219
N8    0.1548   -0.1812  0.1721
O9    -0.0114  -0.3022  0.0761
H10   -0.0601  0.2641   -0.1979
H11   -0.0196  0.3063   -0.0309
H12   0.0977   0.2217   -0.1307
H13   -0.1705  0.1062   -0.0392
H14   0.0558   -0.0222  -0.1983
H15   -0.1039  0.0190   -0.2606
H16   -0.0867  -0.1079  -0.1390
H17   -0.0706  -0.0478  0.2361
H18   -0.1550  -0.0995  0.0886
H19   0.1889   -0.0878  0.1879
H20   0.2203   -0.2559  0.1578

Bonds of each atom but hydrogen, with their lengths:
C1: C2 0.1518, H10 0.1088, H11 0.1088, H12 0.1088
C2: C1 0.1518, C3 0.1534, C4 0.1510, H13 0.1094
C3: C2 0.1534, H14 0.1090, H15 0.1088, H16 0.1090
C4: C2 0.1510, O5 0.1215, C6 0.1520
O5: C4 0.1215
C6: C4 0.1520, C7 0.1525, H17 0.1090, H18 0.1086
C7: C6 0.1525, N8 0.1355, O9 0.1215
N8: C7 0.1355, H19 0.1007, H20 0.1004
O9: C7 0.1215

CN(C)CC(=O)/C=C\[C@@H]1CO1:

atom  x (nm)   y (nm)   z (nm)
C1    0.1038   -0.2079  0.0584
N2    -0.0295  -0.2071  0.0004
C3    -0.0857  -0.3410  0.0017
C4    -0.1154  -0.1151  0.0723
C5    -0.0748  0.0301   0.0536
O6    -0.0812  0.1082   0.1467
C7    -0.0327  0.0691   -0.0828
C8    0.0329   0.1824   -0.1125
C9    0.0770   0.2870   -0.0189
C10   0.0671   0.4276   -0.0599
O11   0.1921   0.3605   -0.0645
H12   0.1471   -0.1080  0.0542
H13   0.1677   -0.2750  0.0012
H14   0.1031   -0.2411  0.1633
H15   -0.1837  -0.3403  -0.0458
H16   -0.0967  -0.3807  0.1037
H17   -0.0207  -0.4080  -0.0542
H18   -0.2171  -0.1247  0.0331
H19   -0.1191  -0.1348  0.1804
H20   -0.0533  -0.0022  -0.1612
H21   0.0605   0.2010   -0.2157
H22   0.0761   0.2646   0.0866
H23   0.0244   0.4516   -0.1565
H24   0.0577   0.5035   0.0167

Bonds of each atom but hydrogen, with their lengths:
C1: N2 0.1454, H12 0.1090, H13 0.1089, H14 0.1100
N2: C1 0.1454, C3 0.1452, C4 0.1450
C3: N2 0.1452, H15 0.1089, H16 0.1100, H17 0.1088
C4: N2 0.1450, C5 0.1519, H18 0.1094, H19 0.1099
C5: C4 0.1519, O6 0.1217, C7 0.1480
O6: C5 0.1217
C7: C5 0.1480, C8 0.1342, H20 0.1080
C8: C7 0.1342, C9 0.1471, H21 0.1084
C9: C8 0.1471, C10 0.1468, O11 0.1440, H22 0.1079
C10: C9 0.1468, O11 0.1419, H23 0.1083, H24 0.1082
O11: C9 0.1440, C10 0.1419

CC(=O)NCCN(C)C:

atom  x (nm)   y (nm)   z (nm)
C1    0.0619   -0.0899  0.3395
C2    -0.0501  -0.0303  0.2578
O3    -0.1601  -0.0076  0.3056
N4    -0.0203  -0.0019  0.1287
C5    -0.1195  0.0501   0.0376
C6    -0.0493  0.1066   -0.0846
N7    0.0455   0.0119   -0.1421
C8    0.1299   0.0785   -0.2398
C9    -0.0225  -0.1007  -0.2039
H10   0.1520   -0.1082  0.2815
H11   0.0849   -0.0220  0.4212
H12   0.0269   -0.1834  0.3828
H13   0.0667   -0.0315  0.0878
H14   -0.1762  0.1284   0.0876
H15   -0.1912  -0.0275  0.0100
H16   -0.1246  0.1382   -0.1584
H17   0.0071   0.1951   -0.0548
H18   0.0720   0.1191   -0.3241
H19   0.2026   0.0078   -0.2794
H20   0.1837   0.1603   -0.1922
H21   0.0514   -0.1695  -0.2446
H22   -0.0891  -0.0689  -0.2855
H23   -0.0817  -0.1545  -0.1302

Bonds of each atom but hydrogen, with their lengths:
C1: C2 0.1509, H10 0.1087, H11 0.1087, H12 0.1088
C2: C1 0.1509, O3 0.1221, N4 0.1355
O3: C2 0.1221
N4: C2 0.1355, C5 0.1444, H13 0.1006
C5: N4 0.1444, C6 0.1518, H14 0.1088, H15 0.1092
C6: C5 0.1518, N7 0.1458, H16 0.1101, H17 0.1091
N7: C6 0.1458, C8 0.1453, C9 0.1453
C8: N7 0.1453, H18 0.1100, H19 0.1089, H20 0.1089
C9: N7 0.1453, H21 0.1089, H22 0.1100, H23 0.1088